# Conformers (calculated, gas phase, atoms numbered as in the SMILES, hydrogens last, from a machine-learned potential, ±0.1 kcal/mol)

## O=[N+]([O-])[C@@]1(SC[C@@]2(Cl)C[C@H]2O)[C@H](/C=N/O)[C@@H]1C(F)F

conformer: shape | energy above the lowest (kcal/mol)
1: O1-N2-C4-S5 168°; N2-C4-S5-C6 75°; C4-S5-C6-C7 160°; S5-C6-C7-Cl8 66°; C9-C10-O11-H25 -48° | 0.00
2: O1-N2-C4-S5 170°; N2-C4-S5-C6 74°; C4-S5-C6-C7 161°; S5-C6-C7-Cl8 -73°; C9-C10-O11-H25 -72° | 1.14
3: O1-N2-C4-S5 -174°; N2-C4-S5-C6 -65°; C4-S5-C6-C7 -150°; S5-C6-C7-Cl8 -60°; C9-C10-O11-H25 158° | 1.87
4: O1-N2-C4-S5 7°; N2-C4-S5-C6 -66°; C4-S5-C6-C7 -150°; S5-C6-C7-Cl8 -64°; C9-C10-O11-H25 -66° | 1.98
5: O1-N2-C4-S5 131°; N2-C4-S5-C6 -83°; C4-S5-C6-C7 75°; S5-C6-C7-Cl8 50°; C9-C10-O11-H25 164°; hydrogen bond O11-H···O1 1.98 Å | 4.88

## O=[N+]([O-])[C@@]1(SC[C@@]2(Cl)C[C@H]2O)[C@H](/C=N/O)[C@H]1C(F)F

1: O1-N2-C4-S5 23°; N2-C4-S5-C6 -78°; C4-S5-C6-C7 -128°; S5-C6-C7-Cl8 70°; C9-C10-O11-H25 158° | 0.00
2: O1-N2-C4-S5 -97°; N2-C4-S5-C6 -71°; C4-S5-C6-C7 -87°; S5-C6-C7-Cl8 86°; C9-C10-O11-H25 148° | 1.33
3: O1-N2-C4-S5 -92°; N2-C4-S5-C6 74°; C4-S5-C6-C7 162°; S5-C6-C7-Cl8 -74°; C9-C10-O11-H25 159° | 1.71
4: O1-N2-C4-S5 -94°; N2-C4-S5-C6 78°; C4-S5-C6-C7 -124°; S5-C6-C7-Cl8 -67°; C9-C10-O11-H25 -61° | 1.75
5: O1-N2-C4-S5 -102°; N2-C4-S5-C6 -70°; C4-S5-C6-C7 -64°; S5-C6-C7-Cl8 -51°; C9-C10-O11-H25 -65° | 2.24